Computed proton affinities (isolated molecules, 298.15 K, machine-learned potential, ±0.5 kcal/mol)

**N#CC(Cl)CCc1ccc(N)cc1**

ion formed: atom | proton affinity (kcal/mol)
N#CC(Cl)CCc1ccc([NH3+])cc1: N | 213.2
[NH+]#CC(Cl)CCc1ccc(N)cc1: N | 196.7

**N#CCCC(Cl)CC(=O)O**

N#CCCC(Cl)CC(O)=[OH+]: O | 199.2
[NH+]#CCCC(Cl)CC(=O)O: N | 191.4
N#CCCC(Cl)CC(=O)[OH2+]: O | 182.8